Computed vibrations of O=C(CC(=O)O[C@H]1CCC[C@H]2OCNC[C@@H]2CC1)N[C@H]1CCN1, C16H27N3O4 (isolated molecules, harmonic)

Harmonic vibrations (cm^-1): 6, 8, 14, 38, 44, 54, 67, 83, 112, 124, 153, 168, 182, 197, 224, 239, 254, 292, 307, 323, 347, 363, 396, 399, 411, 429, 455, 466, 469, 490, 530, 535, 556, 605, 647, 659, 686, 695, 744, 761, 784, 812, 828, 850, 880, 914, 916, 917, 930, 942, 961, 967, 976, 982, 989, 999, 1005, 1014, 1039, 1054, 1074, 1079, 1090, 1102, 1105, 1110, 1120, 1130, 1155, 1162, 1167, 1183, 1188, 1191, 1197, 1203, 1246, 1249, 1254, 1255, 1269, 1270, 1284, 1288, 1300, 1317, 1336, 1336, 1342, 1351, 1362, 1365, 1366, 1373, 1379, 1387, 1396, 1408, 1412, 1414, 1415, 1419, 1428, 1458, 1485, 1487, 1488, 1493, 1498, 1500, 1504, 1510, 1512, 1532, 1563, 1738, 1761, 2933, 3003, 3010, 3018, 3026, 3026, 3034, 3036, 3037, 3041, 3059, 3061, 3066, 3081, 3083, 3086, 3089, 3096, 3103, 3105, 3111, 3132, 3161, 3164, 3518, 3534, 3552
Zero-point energy: 11.931 eV
Entropy at 298.15 K (vibrations below 60 cm^-1 counted as 60): 653.2 J/(mol K)
Rotational constants (GHz): 0.635, 0.087, 0.080